Calculated geometry (gas phase, Å, at the energy minimum):

**NC(=O)[C@H]1CC[C@H](C(=O)C(F)(F)F)C1, C8H10F3NO2**

24
C8H10F3NO2
C 0.1976 1.5565 -0.0639
H 1.8538 -0.6735 -0.6037
N -1.0726 1.6824 -3.0170
H -0.7796 -1.5241 0.4658
C 0.7817 -0.6491 -0.7934
H -0.3586 2.3592 -3.2009
H 1.1968 1.1487 -1.9665
H -0.4825 0.8850 1.9041
H -0.3290 2.4944 -0.2363
H -1.9210 1.7023 -3.5520
O 2.1079 -0.8947 1.7576
O -1.7258 -0.1958 -1.9516
F -0.8567 -1.4598 3.1924
H -1.6267 0.5988 0.5978
C -0.8873 0.6693 -2.1306
C 0.4070 0.7290 -1.3422
C 0.2949 -2.0158 2.7993
F 1.0831 -2.1284 3.8520
C -0.5701 0.6085 0.8547
C 0.0260 -0.7977 0.5419
H 1.1747 1.7860 0.3633
F 0.0170 -3.2433 2.3456
H 0.5246 -1.4484 -1.4832
C 0.9447 -1.1895 1.6668

Rotational constants (GHz): 1.668, 0.346, 0.331

**NC(=O)[C@H]1CC[C@@H](C(=O)C(F)(F)F)C1, C8H10F3NO2**

24
C8H10F3NO2
H 0.4154 -0.0755 -2.6058
C -1.5552 0.2733 -0.5416
H -1.9278 0.8703 -1.3746
O 0.4486 -0.3921 1.8446
F -1.0212 0.5472 3.8161
H 1.6642 -1.4699 0.4992
C -0.4565 1.0941 0.1772
C -0.2679 0.5353 1.5586
N 2.0870 -1.7995 -0.3515
F -0.5679 2.4428 2.8932
O 2.1142 -1.8359 -2.6110
C -0.8005 -0.9474 -1.0536
C -1.0722 1.2217 2.6847
C 0.5320 -0.3727 -1.5660
H 2.7878 -2.5163 -0.3175
H 1.6885 0.7762 -0.0842
H 0.9423 1.7533 -1.3328
C 1.6518 -1.3982 -1.5730
F -2.3535 1.3666 2.3335
H -2.4016 0.0290 0.0979
H -1.3406 -1.4850 -1.8297
H -0.6198 -1.6432 -0.2332
H -0.7421 2.1414 0.2650
C 0.7949 0.8846 -0.6954

Rotational constants (GHz): 1.568, 0.373, 0.344

**NC(=O)[C@H]1CC[C@H](C(=O)Nc2conn2)CCS1, C10H14N4O3S**

32
C10H14N4O3S
C -0.3809 1.6009 2.1385
H 2.2734 2.3103 0.9258
H 0.6732 -1.2108 1.1860
C 1.2991 1.5272 -0.8431
C 0.7834 0.6276 2.2787
N -2.6469 1.6674 1.2096
C 0.5099 -0.8065 -1.3117
O -0.6529 -4.4437 -3.3159
H 2.1743 -0.3482 0.9279
N -1.7589 -4.5974 -2.4710
H 0.7507 1.9403 -1.6906
H 0.5392 -0.0503 3.0950
C -0.7141 -2.8017 -1.8965
H -1.1695 -1.5329 -0.3483
C -1.6582 0.8831 1.6937
H 0.8621 -3.0226 -3.4671
H -2.4371 2.5954 0.8877
H -0.4929 0.6207 -0.1652
N -0.5370 -1.6688 -1.1241
H 2.2747 1.2105 -1.2158
H 1.6559 1.1968 2.5952
O -1.7832 -0.3239 1.8331
C 1.5008 2.6004 0.2164
N -1.7768 -3.6334 -1.6556
H -3.4821 1.2128 0.8870
H -0.6112 2.0013 3.1285
C -0.0200 -3.3211 -2.9389
S 0.0323 3.0974 1.1583
C 0.5460 0.3231 -0.3038
O 1.3254 -0.9683 -2.2001
H 1.8272 3.5343 -0.2405
C 1.0942 -0.2201 1.0271

Rotational constants (GHz): 0.776, 0.210, 0.183

**NC(=O)[C@H]1CC[C@H](C(F)(F)F)[C@H](NS(=O)(=O)c2ccccc2)C1, C14H17F3N2O3S**

40
C14H17F3N2O3S
C 0.3147 2.4002 -3.7914
C 0.7419 0.1105 2.9958
H -1.0365 -1.0481 -2.6653
C 2.0012 1.8861 1.7243
C 0.0829 0.0265 -4.1665
H -2.3990 -4.2200 0.7306
F 2.5823 2.2188 0.5634
C -0.9909 -3.0926 1.6807
N -2.0637 -3.2853 0.8713
H 2.3570 -0.1510 1.6033
H -0.2931 -1.5891 -0.4059
F 1.0419 2.8056 1.9485
C 1.4645 0.4732 1.6972
O -2.5470 2.0765 -0.5138
C -0.4079 2.2911 -2.6116
H -0.1295 0.7560 3.1145
C 0.6130 0.1732 0.4546
O -2.3294 -0.3952 -0.6442
H -2.4923 -2.5162 0.3863
O -0.4302 -3.9986 2.2695
H 1.4043 0.2982 3.8402
H -0.2618 -1.5775 3.8866
H 1.1220 1.3593 -5.4851
H 0.2681 -0.8477 -4.7737
C 0.2599 -1.3105 0.4866
H 1.2033 0.3877 -0.4416
C 0.3034 -1.3531 2.9828
C -0.6422 -0.0948 -2.9851
H 1.1729 -2.0133 2.9858
H 1.1927 -1.8799 0.4833
S -1.7467 0.9105 -0.6898
C -0.5366 -1.6480 1.7495
H -0.6232 3.1617 -2.0080
F 2.9150 2.0419 2.6842
H -1.4272 -1.0169 1.7599
C -0.8794 1.0402 -2.2184
H -0.4445 1.9796 0.7017
N -0.6014 1.0066 0.4751
C 0.5612 1.2688 -4.5658
H 0.6805 3.3655 -4.1094

Rotational constants (GHz): 0.275, 0.214, 0.149

**NC(=O)[C@H]1CC[C@H](C(F)(F)F)[C@@H](NS(=O)(=O)c2ccccc2)C1, C14H17F3N2O3S**

40
C14H17F3N2O3S
N -1.3922 -0.1538 0.2817
N -3.1300 0.7957 -3.2128
S -1.6959 -0.3683 1.8600
C 0.4937 0.4830 -2.8478
C -1.9718 0.9308 -2.5277
H 1.4034 2.9386 3.6406
H -0.7276 2.2131 2.5863
C 2.1353 0.9341 3.8942
H 1.1839 -0.0151 0.5246
C 0.9595 -0.3844 -0.4776
H -1.1303 -0.5171 -3.8203
O -1.8087 1.8406 -1.7258
C 0.6848 -0.8305 3.1249
H -1.5326 0.7926 -0.0569
C -0.9921 -1.3027 -1.8431
H 3.0620 1.2490 4.3525
F 1.9553 -2.4155 0.1941
H -2.0182 -1.6571 -1.7431
C 0.0125 1.4891 2.8974
O -2.7265 0.5617 2.1840
H 0.4596 -1.8771 2.9802
C 2.0322 -1.4264 -0.7076
C -0.4534 -1.0041 -0.4425
H -0.4024 -2.1160 -2.2661
C 1.8753 -0.4203 3.7168
C 1.0536 0.7871 -1.4586
O -1.8410 -1.7721 2.0755
H -3.8916 1.4093 -2.9851
F 3.2543 -0.8911 -0.5950
H 1.1478 -0.2208 -3.3626
H -0.4222 -1.9431 0.1093
C 1.2032 1.8874 3.4903
H -3.2861 0.0318 -3.8407
C -0.2327 0.1301 2.7144
H 0.5001 1.6202 -1.0301
F 1.9783 -2.0077 -1.9186
H 2.0925 1.1054 -1.5439
C -0.9151 -0.1202 -2.8253
H 2.5965 -1.1581 4.0379
H 0.4864 1.4023 -3.4338

Rotational constants (GHz): 0.311, 0.223, 0.166